**Calculated binding of pairs of molecules (isolated molecules, best geometry found, against the relaxed molecules far apart, from a machine-learned potential, ±0.1 kcal/mol)**

pair: binding energy (kcal/mol) | closest contact
N#C/C=N/CO with CC=O (acetaldehyde): 9.5 | H···O 1.99 Å
Clc1cnc[nH]1 with CC(N)=O (acetamide): 11.5 | H···O 1.81 Å
FCN=C=S with NC=O (formamide): 6.4 | N···H 2.30 Å
C#C[C@@H](C)Cl with c1ccncc1 (pyridine): 4.3 | H···N 2.53 Å
CC(=N)OCN with NC=O (formamide): 8.8 | N···H 1.96 Å
C=CNC(N)=S with F (hydrogen fluoride): 11.8 | H···F 1.93 Å
CC(Cl)Cl with OC=O: 4.1 | H···O 2.47 Å
CC1=CCCC1 with CNC(C)=O (N-methylacetamide): 5.3 | C···H 2.43 Å

17
N#C/C=N/CO and CC=O, binding energy 9.5 kcal/mol
N -0.9811 1.4760 -3.1199
C -1.1608 1.2101 -2.0079
C -1.3128 0.9277 -0.6010
N -1.6619 -0.2366 -0.2376
C -1.7443 -0.4852 1.1932
O -1.3599 0.5634 2.0289
H -1.0949 1.7383 0.0899
H -2.7861 -0.7189 1.4063
H -1.1462 -1.3807 1.3727
H -0.3957 0.5627 2.0530
C 1.7833 -0.8886 -0.8205
C 2.1477 -0.0583 0.3647
O 1.4045 0.1859 1.2901
H 2.5234 -1.6785 -0.9492
H 1.8279 -0.2640 -1.7151
H 0.7876 -1.3089 -0.7183
H 3.1694 0.3556 0.3709

18
Clc1cnc[nH]1 and CC(N)=O, binding energy 11.5 kcal/mol
Cl 1.9129 0.4485 -1.8937
C 1.2373 1.8119 -1.1094
C 1.6301 3.1192 -1.0891
N 0.7539 3.8409 -0.3145
C -0.1343 2.9700 0.1103
N 0.1088 1.7149 -0.3460
H 2.4745 3.5662 -1.5811
H -0.9716 3.1910 0.7481
H -0.4113 0.8606 -0.1380
C -1.5498 -2.8940 1.1678
C -0.7676 -1.8044 0.4863
N 0.4446 -2.1478 0.0066
O -1.2248 -0.6747 0.3608
H -2.0574 -2.4723 2.0296
H -2.3066 -3.2565 0.4741
H -0.9264 -3.7295 1.4767
H 0.8033 -3.0757 0.1152
H 0.9842 -1.4681 -0.5037

13
FCN=C=S and NC=O, binding energy 6.4 kcal/mol
F -2.7446 -0.7292 1.2682
C -1.5454 -0.6902 0.6029
N -0.9392 0.5974 0.7581
C -1.2343 1.6292 1.3008
S -1.4935 3.0259 1.9623
H -1.7164 -0.8775 -0.4516
H -0.8846 -1.4454 1.0143
N 1.8388 0.3939 -0.8329
C 1.6949 -0.8633 -1.2976
O 0.7451 -1.5813 -1.0546
H 1.1104 0.7867 -0.2593
H 2.6365 0.9454 -1.0823
H 2.5323 -1.1916 -1.9283